Relaxed molecules: computed positions (Å); atoms in the order of the SMILES, hydrogens last

{"atoms": ["C", "C", "C", "C", "C", "N", "O", "C", "C", "C", "C", "C", "C", "H", "H", "H", "H", "H", "H", "H", "H", "H", "H", "H", "H", "H"],
 "positions": [[3.1, 3.565, -0.388], [1.713, 3.129, -0.252], [0.563, 2.777, -0.155], [-0.824, 2.339, -0.004], [-0.931, 0.923, 0.547], [-0.21, 0.808, 1.773], [-0.464, 0.07, -0.509], [-0.662, -1.27, -0.383], [-0.04, -2.062, -1.351], [-0.194, -3.437, -1.331], [-0.963, -4.05, -0.343], [-1.576, -3.261, 0.619], [-1.434, -1.873, 0.609], [3.163, 4.651, -0.365], [3.709, 3.174, 0.424], [3.524, 3.219, -1.329], [-1.332, 2.374, -0.966], [-1.345, 3.006, 0.682], [-1.984, 0.698, 0.727], [0.751, 1.094, 1.634], [-0.216, -0.138, 2.127], [0.554, -1.572, -2.111], [0.291, -4.037, -2.089], [-1.078, -5.122, -0.325], [-2.177, -3.72, 1.392], [-1.936, -1.29, 1.366]]}

Bonds of each atom but hydrogen, with their lengths:
C1: C2 1.460, H14 1.088, H15 1.088, H16 1.089
C2: C1 1.460, C3 1.207
C3: C2 1.207, C4 1.462
C4: C3 1.462, C5 1.523, H17 1.088, H18 1.089
C5: C4 1.523, N6 1.427, O7 1.436, H19 1.092
N6: C5 1.427, H20 1.012, H21 1.010
O7: C5 1.436, C8 1.360
C8: O7 1.360, C9 1.397, C13 1.394
C9: C8 1.397, C10 1.384, H22 1.082
C10: C9 1.384, C11 1.394, H23 1.082
C11: C10 1.394, C12 1.387, H24 1.078
C12: C11 1.387, C13 1.395, H25 1.081
C13: C8 1.394, C12 1.395, H26 1.079

Triple bond: C2#C3
Aromatic bonds: C8:C9, C8:C13, C9:C10, C10:C11, C11:C12, C12:C13

C5 [C@H]: H19, N6, O7 anticlockwise seen from C4

SMILES: CC#CC[C@H](N)Oc1ccccc1

{"atoms": ["C", "C", "C", "C", "N", "C", "C", "C", "C", "C", "C", "C", "C", "C", "H", "H", "H", "H", "H", "H", "H", "H", "H", "H", "H", "H", "H"],
 "positions": [[-5.266, 1.296, 1.528], [-4.144, 1.111, 1.115], [-2.822, 0.924, 0.63], [-2.28, -0.307, 0.533], [-1.024, -0.605, 0.064], [0.0, 0.422, -0.047], [-0.104, 1.218, -1.324], [-0.965, 0.974, -2.308], [1.362, -0.225, 0.078], [2.102, -0.091, 1.251], [3.339, -0.715, 1.38], [3.841, -1.485, 0.338], [3.104, -1.627, -0.835], [1.873, -0.996, -0.965], [-6.25, 1.452, 1.892], [-2.271, 1.8, 0.32], [-2.866, -1.172, 0.816], [-0.676, -1.513, 0.315], [-0.115, 1.122, 0.791], [0.599, 2.041, -1.403], [-0.978, 1.586, -3.198], [-1.678, 0.164, -2.235], [1.708, 0.504, 2.065], [3.908, -0.599, 2.292], [4.802, -1.969, 0.436], [3.493, -2.222, -1.648], [1.307, -1.088, -1.883]]}

Bonds of each atom but hydrogen, with their lengths:
C1: C2 1.210, H15 1.061
C2: C1 1.210, C3 1.421
C3: C2 1.421, C4 1.349, H16 1.080
C4: C3 1.349, N5 1.373, H17 1.082
N5: C4 1.373, C6 1.455, H18 1.004
C6: N5 1.455, C7 1.508, C9 1.513, H19 1.098
C7: C6 1.508, C8 1.330, H20 1.085
C8: C7 1.330, H21 1.080, H22 1.082
C9: C6 1.513, C10 1.393, C14 1.394
C10: C9 1.393, C11 1.391, H23 1.083
C11: C10 1.391, C12 1.389, H24 1.081
C12: C11 1.389, C13 1.393, H25 1.080
C13: C12 1.393, C14 1.389, H26 1.080
C14: C9 1.394, C13 1.389, H27 1.082

Double bonds: C3=C4, C7=C8
Triple bond: C1#C2
Aromatic bonds: C9:C10, C9:C14, C10:C11, C11:C12, C12:C13, C13:C14

C6 [C@H]: H19, C7, C9 anticlockwise seen from N5
C3=C4 E: C2 and N5 on opposite sides

SMILES: C#C/C=C/N[C@H](C=C)c1ccccc1